**Geometry and vibrations (computed, gas phase, Å, at the energy minimum)**

O=S(=O)(c1nnc2nc(Cl)nnc2n1)c1nnns1, C5ClN9O2S2

Frequencies (harmonic, cm-1): 18, 29, 35, 62, 116, 138, 144, 167, 210, 233, 241, 297, 340, 361, 411, 424, 430, 486, 513, 539, 548, 574, 608, 613, 638, 650, 665, 738, 742, 764, 821, 861, 878, 921, 994, 1022, 1028, 1135, 1162, 1177, 1223, 1247, 1280, 1330, 1400, 1416, 1430, 1433, 1540, 1556, 1580
Zero-point energy: 222.3 kJ/mol
Entropy at 298.15 K (vibrations below 60 cm^-1 counted as 60): 525.3 J/(mol K)
Rotational constants (GHz): 0.803, 0.140, 0.130

19
O=S(=O)(c1nnc2nc(Cl)nnc2n1)c1nnns1
S 3.99 0.40 -1.78
C 2.32 0.12 -1.83
N 2.49 2.16 -2.62
N -3.03 -0.97 0.70
N 0.10 0.70 1.63
O 2.48 -2.11 -0.57
N 0.86 0.18 0.73
C -1.71 -0.59 0.69
Cl -4.38 1.02 3.63
N -2.02 0.85 2.57
N -0.91 -1.12 -0.25
S 1.52 -1.37 -1.32
O 0.83 -1.92 -2.43
C -3.25 0.44 2.50
C -1.22 0.32 1.63
C 0.32 -0.70 -0.16
N -3.79 -0.46 1.59
N 3.73 1.92 -2.42
N 1.65 1.14 -2.29

O=S(=O)(c1nnc[nH]1)[C@@]12[C@H](Br)CC[C@@H]1[C@@H]2OCSc1ccccn1, C14H15BrN4O3S2

Frequencies (harmonic, cm-1): 12, 27, 29, 45, 57, 62, 65, 85, 91, 125, 156, 172, 180, 186, 222, 235, 250, 284, 292, 312, 335, 344, 365, 403, 428, 445, 455, 469, 483, 535, 559, 590, 628, 632, 680, 686, 694, 714, 725, 736, 743, 766, 778, 822, 858, 870, 884, 889, 941, 956, 965, 975, 990, 997, 1004, 1007, 1012, 1016, 1042, 1064, 1078, 1086, 1104, 1109, 1115, 1126, 1154, 1169, 1172, 1189, 1196, 1219, 1248, 1265, 1278, 1282, 1311, 1314, 1331, 1338, 1345, 1347, 1350, 1370, 1388, 1438, 1450, 1453, 1476, 1491, 1494, 1496, 1508, 1524, 1609, 1634, 3061, 3072, 3092, 3108, 3122, 3154, 3157, 3160, 3178, 3194, 3194, 3209, 3218, 3281, 3650
Zero-point energy: 763.7 kJ/mol
Entropy at 298.15 K (vibrations below 60 cm^-1 counted as 60): 654.4 J/(mol K)
Rotational constants (GHz): 0.265, 0.165, 0.153

39
O=S(=O)(c1nnc[nH]1)[C@@]12[C@H](Br)CC[C@@H]1[C@@H]2OCSc1ccccn1
H -0.79 1.00 -0.71
C 1.91 -0.06 1.16
S -0.63 -1.99 -1.47
C -1.31 -0.04 2.63
C -3.01 1.56 1.96
C -2.12 -0.98 -1.37
C 2.18 0.49 -3.93
C 3.16 -1.78 1.37
H -2.10 -0.29 -2.21
C -1.41 0.71 0.12
O 1.20 1.52 3.00
Br -0.84 -1.94 2.60
H -1.48 2.78 0.83
H 3.42 -1.27 -4.01
H 0.70 2.02 -3.62
S 0.91 1.31 1.61
N 3.00 -1.57 0.09
C 2.49 -0.84 -3.66
H 2.42 -0.74 3.09
H 1.82 -2.63 -2.69
H -3.28 -0.59 1.96
H -2.96 -1.66 -1.46
O 1.09 2.34 0.64
C 0.43 -1.00 -2.47
C 1.61 -1.60 -2.93
C -2.83 0.17 2.59
C -1.80 1.78 1.07
H 3.74 -2.57 1.81
C -0.74 0.74 1.48
H 2.84 1.13 -4.49
H -3.25 0.10 3.59
H -0.88 0.32 3.55
H -3.01 2.33 2.73
N 2.50 -0.85 2.09
N 0.11 0.27 -2.72
C 0.98 0.99 -3.44
N 2.20 -0.46 -0.05
O -2.32 -0.31 -0.15
H -3.94 1.63 1.41

O=S(=O)(c1nnc[nH]1)[C@@]12[C@H](Br)CC[C@@H]1[C@H]2OCSc1ccccn1, C14H15BrN4O3S2

Frequencies (harmonic, cm-1): 20, 22, 33, 45, 52, 56, 72, 73, 110, 130, 163, 167, 177, 203, 226, 242, 260, 268, 272, 310, 331, 348, 371, 400, 406, 429, 456, 478, 495, 518, 573, 619, 627, 637, 651, 652, 693, 723, 733, 746, 771, 777, 796, 847, 860, 895, 900, 925, 949, 956, 966, 979, 984, 1006, 1008, 1011, 1014, 1021, 1038, 1066, 1068, 1080, 1097, 1113, 1134, 1151, 1156, 1166, 1170, 1186, 1192, 1220, 1233, 1255, 1262, 1274, 1284, 1304, 1315, 1336, 1338, 1340, 1344, 1365, 1402, 1436, 1451, 1457, 1482, 1494, 1496, 1498, 1513, 1525, 1613, 1630, 3046, 3059, 3076, 3105, 3116, 3120, 3126, 3140, 3175, 3184, 3193, 3206, 3220, 3280, 3539
Zero-point energy: 762.7 kJ/mol
Entropy at 298.15 K (vibrations below 60 cm^-1 counted as 60): 654.1 J/(mol K)
Rotational constants (GHz): 0.293, 0.134, 0.121

39
O=S(=O)(c1nnc[nH]1)[C@@]12[C@H](Br)CC[C@@H]1[C@H]2OCSc1ccccn1
C 4.01 -0.95 -0.86
H 2.28 -0.65 0.40
H -1.40 -5.18 1.06
C -0.74 -2.07 2.18
H -0.08 2.32 -2.92
N 2.72 -0.74 -0.51
H -0.80 0.66 2.43
N 4.16 -0.90 -2.16
H 4.79 -1.13 -0.15
H -3.54 -1.49 0.66
N 2.93 -0.63 -2.70
H 0.78 1.12 3.15
H 0.03 4.19 -0.53
C -2.70 -2.07 1.03
H -2.52 2.64 -1.15
O 0.02 -0.10 -3.18
C -0.55 -3.44 1.97
O -0.27 -1.23 -0.98
H -1.60 0.67 0.17
O 0.83 0.49 1.17
H -2.06 3.40 0.37
C 2.09 -0.54 -1.70
S 0.36 -0.25 -1.81
C 0.26 0.43 2.48
S 0.49 -1.21 3.13
N -1.79 -1.39 1.73
Br 2.12 3.14 -2.16
C -1.52 -4.12 1.25
C -1.02 1.54 -0.11
H -0.98 4.34 -1.96
C -0.58 3.63 -1.24
H 0.84 2.52 0.68
C -2.62 -3.43 0.77
C 0.16 1.33 -1.05
C -1.68 2.85 -0.49
H -3.39 -3.92 0.19
C 0.27 2.56 -1.92
C 0.38 1.57 0.42
H 0.33 -3.93 2.34